**Reaction enthalpies from bond strengths, computed (gas phase, 298.15 K, bond dissociation enthalpies in kJ/mol, machine-learned potential, ±2 kJ/mol)**

CC(=O)NCC(=O)C=CCO + S -> O=C(S)C=CCO + CNC(C)=O: ΔH 9 kJ/mol
  broken: C-C in CC(=O)NCC(=O)C=CCO 331, S-H in S 380
  formed: C-S in O=C(S)C=CCO 310, C-H in CNC(C)=O 392

CC(=O)NCC(=O)C=CC[N+](=O)[O-] + Br -> CC(=O)NCC(=O)Br + C=CC[N+](=O)[O-]: ΔH 16 kJ/mol
  broken: C-C in CC(=O)NCC(=O)C=CC[N+](=O)[O-] 411, Br-H in Br 365
  formed: C-Br in CC(=O)NCC(=O)Br 292, C-H in C=CC[N+](=O)[O-] 468

CC(=O)NCC=CC(=O)CBr + ClCl -> O=C(C=CCNC(=O)CCl)CBr + Cl: ΔH -110 kJ/mol
  broken: C-H in CC(=O)NCC=CC(=O)CBr 412, Cl-Cl in ClCl 242
  formed: C-Cl in O=C(C=CCNC(=O)CCl)CBr 333, H-Cl in Cl 431